Reaction energies (calculated, gas phase, 298.15 K, from a machine-learned potential, ±0.6 kcal/mol):

reaction: type, heat of reaction (kcal/mol), ΔG (kcal/mol), log10 K
CC#CC#CCCC#N + [H][H] -> CC#CC=CCCC#N: hydrogenation of the C#C bond to C=C, -38.7, -29.8, 21.8